**Conformers (calculated, isolated molecules, atoms numbered as in the SMILES, hydrogens last, ±0.004 eV)**

C=CC[C@H](N)C(=O)NCB(O)O

conformer: shape, energy above the lowest (eV)
- 1: C1-C2-C3-C4 -107°; C2-C3-C4-N5 -65°; C3-C4-N5-H19 46°; C3-C4-C6-O7 -74°; C4-C6-N8-C9 -171°; hydrogen bond N8-H···N5 2.14 Å; hydrogen bond O12-H···O7 1.76 Å, 0.000
- 2: C1-C2-C3-C4 103°; C2-C3-C4-N5 168°; C3-C4-N5-H19 -71°; C3-C4-C6-O7 69°; C4-C6-N8-C9 173°, 0.206
- 3: C1-C2-C3-C4 -110°; C2-C3-C4-N5 -176°; C3-C4-N5-H19 -68°; C3-C4-C6-O7 71°; C4-C6-N8-C9 170°; hydrogen bond O12-H···O7 1.80 Å, 0.220
- 4: C1-C2-C3-C4 -124°; C2-C3-C4-N5 -65°; C3-C4-N5-H19 -74°; C3-C4-C6-O7 79°; C4-C6-N8-C9 172°; hydrogen bond O11-H···O7 1.81 Å, 0.246
- 5: C1-C2-C3-C4 -114°; C2-C3-C4-N5 -63°; C3-C4-N5-H19 -73°; C3-C4-C6-O7 77°; C4-C6-N8-C9 179°, 0.392

CO/N=C/C=C/Oc1ccccc1

- 1: C1-O2-N3-C4 179°; N3-C4-C5-C6 179°; C5-C6-O7-C8 156°; C6-O7-C8-C9 152°, 0.000
- 2: C1-O2-N3-C4 179°; N3-C4-C5-C6 179°; C5-C6-O7-C8 0°; C6-O7-C8-C9 -96°, 0.014

CO/N=C/C=C\Oc1ccccc1

- 1: C1-O2-N3-C4 -180°; N3-C4-C5-C6 179°; C5-C6-O7-C8 156°; C6-O7-C8-C9 152°, 0.000
- 2: C1-O2-N3-C4 179°; N3-C4-C5-C6 180°; C5-C6-O7-C8 -151°; C6-O7-C8-C9 29°, 0.001

C=C[C@H](N/C=C/N)c1ccc(OC)cc1

- 1: C1-C2-C3-N4 -119°; C2-C3-N4-C5 165°; C3-N4-C5-C6 12°; C5-C6-N7-H23 -133°; C2-C3-C8-C9 -84°, 0.000
- 2: C1-C2-C3-N4 7°; C2-C3-N4-C5 82°; C3-N4-C5-C6 -17°; C5-C6-N7-H23 132°; C2-C3-C8-C9 -124°, 0.015
- 3: C1-C2-C3-N4 -119°; C2-C3-N4-C5 172°; C3-N4-C5-C6 -126°; C5-C6-N7-H23 -136°; C2-C3-C8-C9 -93°, 0.018
- 4: C1-C2-C3-N4 -119°; C2-C3-N4-C5 174°; C3-N4-C5-C6 -124°; C5-C6-N7-H23 12°; C2-C3-C8-C9 -99°, 0.030
- 5: C1-C2-C3-N4 -120°; C2-C3-N4-C5 172°; C3-N4-C5-C6 -126°; C5-C6-N7-H23 136°; C2-C3-C8-C9 -95°, 0.033

C=C[C@H](N/C=C\N)c1ccc(OC)cc1

- 1: C1-C2-C3-N4 -119°; C2-C3-N4-C5 173°; C3-N4-C5-C6 -166°; C5-C6-N7-H23 -163°; C2-C3-C8-C9 89°, 0.000
- 2: C1-C2-C3-N4 -118°; C2-C3-N4-C5 174°; C3-N4-C5-C6 -166°; C5-C6-N7-H23 -164°; C2-C3-C8-C9 84°, 0.001
- 3: C1-C2-C3-N4 -118°; C2-C3-N4-C5 174°; C3-N4-C5-C6 -166°; C5-C6-N7-H23 -163°; C2-C3-C8-C9 77°, 0.001
- 4: C1-C2-C3-N4 8°; C2-C3-N4-C5 74°; C3-N4-C5-C6 -177°; C5-C6-N7-H23 28°; C2-C3-C8-C9 -125°, 0.007
- 5: C1-C2-C3-N4 -124°; C2-C3-N4-C5 67°; C3-N4-C5-C6 167°; C5-C6-N7-H23 163°; C2-C3-C8-C9 -108°, 0.009

CC(C)COC(=O)OCN(C)C

- 1: C1-C2-C4-O5 -179°; C2-C4-O5-C6 81°; C4-O5-C6-O7 2°; O5-C6-O8-C9 176°; C6-O8-C9-N10 -100°, 0.000
- 2: C1-C2-C4-O5 -179°; C2-C4-O5-C6 83°; C4-O5-C6-O7 2°; O5-C6-O8-C9 -179°; C6-O8-C9-N10 -179°, 0.023
- 3: C1-C2-C4-O5 63°; C2-C4-O5-C6 -176°; C4-O5-C6-O7 0°; O5-C6-O8-C9 -179°; C6-O8-C9-N10 -179°, 0.040
- 4: C1-C2-C4-O5 62°; C2-C4-O5-C6 -104°; C4-O5-C6-O7 -3°; O5-C6-O8-C9 -180°; C6-O8-C9-N10 177°, 0.044
- 5: C1-C2-C4-O5 -60°; C2-C4-O5-C6 -105°; C4-O5-C6-O7 -2°; O5-C6-O8-C9 179°; C6-O8-C9-N10 -179°, 0.053